Calculated electron affinities of radicals (isolated molecules, 298.15 K, from a machine-learned potential, ±2 kJ/mol):

{"radical": "[CH2]S(=O)c1cc(-c2ccccc2)no1", "anion": "[CH2-]S(=O)c1cc(-c2ccccc2)no1", "electron_affinity_kj_per_mol": 228.4}
{"radical": "[CH2]S(=O)c1cc(CCO)on1", "anion": "[CH2-]S(=O)c1cc(CCO)on1", "electron_affinity_kj_per_mol": 218.7}
{"radical": "CS(=O)c1cc(CC[O])on1", "anion": "CS(=O)c1cc(CC[O-])on1", "electron_affinity_kj_per_mol": 243.7}